Enthalpies of homolysis (calculated, gas phase, 298.15 K, from a machine-learned potential, ±0.6 kcal/mol)

CC1C(NO)CCC1S(=O)(=O)c1cscc1NO

bond	radicals formed	enthalpy of homolysis (kcal/mol)
C-C	methyl radical, [CH3] + O=S(=O)(c1cscc1NO)C1[CH]C(NO)CC1	87.6
C-N	CC1[CH]CCC1S(=O)(=O)c1cscc1NO + [NH]O	70.3
N-O	CC1C([NH])CCC1S(=O)(=O)c1cscc1NO + hydroxyl radical, [OH]	64.5
C-S	CC1[CH]CCC1NO + O=[S](=O)c1cscc1NO	74.3
C-S	CC1C(NO)CCC1[S](=O)=O + ONc1[c]csc1	87.0
C-N	CC1C(NO)CCC1S(=O)(=O)c1[c]csc1 + [NH]O	90.5
N-O	CC1C(NO)CCC1S(=O)(=O)c1cscc1[NH] + hydroxyl radical, [OH]	51.7
C-H	[CH2]C1C(NO)CCC1S(=O)(=O)c1cscc1NO + hydrogen atom, [H]	101.6
C-H	C[C]1C(NO)CCC1S(=O)(=O)c1cscc1NO + hydrogen atom, [H]	94.7
C-H	CC1[C](NO)CCC1S(=O)(=O)c1cscc1NO + hydrogen atom, [H]	94.7
N-H	CC1C([N]O)CCC1S(=O)(=O)c1cscc1NO + hydrogen atom, [H]	82.0
O-H	CC1C(N[O])CCC1S(=O)(=O)c1cscc1NO + hydrogen atom, [H]	75.5
C-H	CC1C(NO)[CH]CC1S(=O)(=O)c1cscc1NO + hydrogen atom, [H]	97.6
C-H	CC1C(NO)C[CH]C1S(=O)(=O)c1cscc1NO + hydrogen atom, [H]	96.0
C-H	CC1[C](S(=O)(=O)c2cscc2NO)CCC1NO + hydrogen atom, [H]	98.2
C-H	CC1C(NO)CCC1S(=O)(=O)c1[c]scc1NO + hydrogen atom, [H]	120.3
C-H	CC1C(NO)CCC1S(=O)(=O)c1cs[c]c1NO + hydrogen atom, [H]	119.9
N-H	CC1C(NO)CCC1S(=O)(=O)c1cscc1[N]O + hydrogen atom, [H]	77.9
O-H	CC1C(NO)CCC1S(=O)(=O)c1cscc1N[O] + hydrogen atom, [H]	72.9

CC1C(O)CSC1CN

bond	radicals formed	enthalpy of homolysis (kcal/mol)
C-C	methyl radical, [CH3] + NCC1[CH]C(O)CS1	88.7
C-O	CC1[CH]CSC1CN + hydroxyl radical, [OH]	99.0
C-C	CC1[CH]SCC1O + [CH2]N	77.7
C-N	[CH2]C1SCC(O)C1C + amino radical, [NH2]	88.3
C-H	[CH2]C1C(O)CSC1CN + hydrogen atom, [H]	101.8
C-H	C[C]1C(O)CSC1CN + hydrogen atom, [H]	96.0
C-H	CC1[C](O)CSC1CN + hydrogen atom, [H]	97.3
O-H	CC1C([O])CSC1CN + hydrogen atom, [H]	109.3
C-H	CC1C(O)[CH]SC1CN + hydrogen atom, [H]	91.4
C-H	CC1[C](CN)SCC1O + hydrogen atom, [H]	92.6
C-H	CC1C(O)CSC1[CH]N + hydrogen atom, [H]	93.1
N-H	CC1C(O)CSC1C[NH] + hydrogen atom, [H]	103.2